Conformers of C=C(/C(=N/O)S(N)(=O)=O)c1onnc1CO (computed, isolated molecules, atoms numbered as in the SMILES, hydrogens last, ±0.4 kJ/mol):

conformer,shape,ΔE (kJ/mol)
1,C1-C2-C3-N4 65°; C3-N4-O5-H19 178°; C2-C3-S6-N7 -132°; C3-S6-N7-H20 67°; C1-C2-C10-O11 25°; hydrogen bond N7-H···O16 1.93 Å,0.0
2,C1-C2-C3-N4 -49°; C3-N4-O5-H19 175°; C2-C3-S6-N7 -120°; C3-S6-N7-H20 74°; C1-C2-C10-O11 -17°; hydrogen bond N7-H···O5 2.23 Å; hydrogen bond O16-H···O9 2.02 Å,12.8
3,C1-C2-C3-N4 54°; C3-N4-O5-H19 -178°; C2-C3-S6-N7 -125°; C3-S6-N7-H20 -102°; C1-C2-C10-O11 -149°,17.3
4,C1-C2-C3-N4 -56°; C3-N4-O5-H19 175°; C2-C3-S6-N7 -127°; C3-S6-N7-H20 -60°; C1-C2-C10-O11 -27°; hydrogen bond N7-H···O5 2.22 Å,19.2
5,C1-C2-C3-N4 -57°; C3-N4-O5-H19 -180°; C2-C3-S6-N7 121°; C3-S6-N7-H20 -69°; C1-C2-C10-O11 152°,19.7